# Enthalpies of isomers (computed, isolated molecules, 298.15 K, machine-learned potential, ±0.2 kcal/mol)

## C11H13NO3S

{"isomer": "CO[C@@](O)(C[S@@](C)=O)c1ccc(C#N)cc1", "enthalpy_above_the_lowest_of_these_kcal_per_mol": 0.0}
{"isomer": "CO[C@@](O)(C[S@](C)=O)c1ccc(C#N)cc1", "enthalpy_above_the_lowest_of_these_kcal_per_mol": 0.6}

## C10H16O2

{"isomer": "C=C[C@@H](O/C=C\\[C@H]1CO1)C(C)C", "enthalpy_above_the_lowest_of_these_kcal_per_mol": 0.0}
{"isomer": "C=C[C@@H](O/C=C\\[C@@H]1CO1)C(C)C", "enthalpy_above_the_lowest_of_these_kcal_per_mol": 0.0}
{"isomer": "C=C[C@@H](O/C=C/[C@@H]1CO1)C(C)C", "enthalpy_above_the_lowest_of_these_kcal_per_mol": 0.2}
{"isomer": "C=C[C@@H](O/C=C/[C@H]1CO1)C(C)C", "enthalpy_above_the_lowest_of_these_kcal_per_mol": 0.8}